# Computed reaction energies (gas phase, 298.15 K, ±2 to 5 kJ/mol)

{"reaction": "O=C(Br)CC1CC1 + C = CC(=O)Br + CC1CC1", "type": "exchange of groups with methane", "delta_h_kj_per_mol": 12}
{"reaction": "CCCCCCCBr + ClCl = CC(Cl)CCCCCBr + Cl", "type": "chlorination of a saturated carbon", "delta_h_kj_per_mol": -134}
{"reaction": "c1ccc(-c2ccc3ccccc3c2)cc1 + ClCl = Clc1ccc2cc(-c3ccccc3)ccc2c1 + Cl", "type": "chlorination of the aromatic ring", "delta_h_kj_per_mol": -123}
{"reaction": "C=CC(CC#N)SC=CC#N + BrBr = C=CC(CC#N)SC(Br)C(Br)C#N", "type": "addition of bromine to the C=C bond", "delta_h_kj_per_mol": -73}
{"reaction": "CC(=NO)c1ccncc1 + ClCl = CC(=NO)c1ccncc1Cl + Cl", "type": "chlorination of the aromatic ring", "delta_h_kj_per_mol": -112}
{"reaction": "C#CC=C=CCc1ccc(C#N)cc1 + Br = C#CC=C(Br)CCc1ccc(C#N)cc1", "type": "addition of hydrogen bromide to the C=C bond", "delta_h_kj_per_mol": -126}
{"reaction": "O=C(OCC1CC1)C(O)c1ccccc1 + O = O=C(O)C(O)c1ccccc1 + OCC1CC1", "type": "hydrolysis of the C(=O)-O bond", "delta_h_kj_per_mol": 23}
{"reaction": "COc1c(C(C)(F)N2CC2(C)OC(F)(F)F)ccnc1C(=O)O + ClCl = CC1(OC(F)(F)F)CN1C(C)(F)c1ccnc(C(=O)O)c1OCCl + Cl", "type": "chlorination of a saturated carbon", "delta_h_kj_per_mol": -114}